Distorted molecules: calculated positions (Å) and forces (kJ/mol/Å, ±0.9); atoms in the order of the SMILES, hydrogens last

# O=C(O)CNCCl

Energy above the relaxed shape: 17.5 kJ/mol

| atom | x (Å) | y (Å) | z (Å) | Fx (kJ/mol/Å) | Fy (kJ/mol/Å) | Fz (kJ/mol/Å) |
| --- | --- | --- | --- | --- | --- | --- |
| O1 | 1.942 | 0.415 | -1.240 | -92.5 | 14.2 | 17.5 |
| C2 | 0.849 | 0.930 | -1.103 | 116.7 | -13.1 | -1.0 |
| O3 | 0.544 | 2.112 | -1.636 | 34.3 | 63.6 | -56.6 |
| C4 | -0.269 | 0.404 | -0.257 | 13.9 | 209.6 | 126.3 |
| N5 | -0.023 | -0.949 | 0.054 | -142.6 | -72.1 | 80.4 |
| C6 | -0.809 | -1.471 | 1.123 | 32.8 | -25.4 | -28.8 |
| Cl7 | -0.527 | -0.717 | 2.774 | 14.7 | 14.1 | -0.3 |
| H8 | 1.342 | 2.441 | -2.106 | -59.8 | -36.4 | 38.6 |
| H9 | -0.297 | 1.125 | 0.686 | 8.0 | -126.1 | -150.8 |
| H10 | -1.210 | 0.567 | -0.770 | -19.1 | -12.2 | -8.3 |
| H11 | 0.949 | -1.102 | 0.167 | 93.2 | -29.2 | 13.2 |
| H12 | -1.873 | -1.296 | 0.969 | 18.1 | -14.2 | -19.9 |
| H13 | -0.578 | -2.527 | 1.278 | -17.9 | 27.3 | -10.2 |

# C=CO[C@H](/C=C\N(C)C)NC(C)=O

Energy above the relaxed shape: 224.2 kJ/mol

| atom | x (Å) | y (Å) | z (Å) | Fx (kJ/mol/Å) | Fy (kJ/mol/Å) | Fz (kJ/mol/Å) |
| --- | --- | --- | --- | --- | --- | --- |
| C1 | 3.999 | -0.864 | 1.473 | -5.0 | 1.4 | 4.1 |
| C2 | 2.909 | -0.493 | 0.808 | 0.8 | -0.4 | -17.1 |
| O3 | 1.773 | -0.108 | 1.461 | -78.8 | 37.7 | 44.2 |
| C4 | 0.623 | -0.012 | 0.631 | 171.7 | -81.0 | -332.9 |
| C5 | -0.471 | 0.677 | 1.157 | 486.5 | -302.8 | 1027.1 |
| C6 | -1.530 | 1.317 | 1.117 | -495.1 | 321.9 | -283.4 |
| N7 | -2.070 | 1.627 | -0.113 | -158.1 | 79.2 | -68.6 |
| C8 | -2.944 | 2.784 | -0.136 | 7.0 | -7.8 | -15.0 |
| C9 | -1.277 | 1.485 | -1.316 | -8.9 | 1.5 | 20.4 |
| N10 | 0.210 | -1.324 | 0.178 | 16.4 | -24.8 | -4.9 |
| C11 | 0.506 | -1.814 | -1.058 | 3.4 | 1.0 | -4.0 |
| C12 | 0.065 | -3.233 | -1.314 | 2.6 | 2.1 | -0.6 |
| O13 | 1.087 | -1.154 | -1.904 | -1.8 | -4.7 | 1.9 |
| H14 | 4.890 | -1.121 | 0.924 | -2.3 | 0.4 | 0.1 |
| H15 | 4.014 | -0.900 | 2.552 | 0.4 | 0.0 | -1.2 |
| H16 | 2.861 | -0.457 | -0.274 | -0.8 | 0.1 | 1.2 |
| H17 | 0.879 | 0.547 | -0.265 | 69.1 | -40.8 | -42.8 |
| H18 | -0.282 | 0.493 | 2.537 | -40.7 | 29.3 | -347.7 |
| H19 | -2.153 | 1.667 | 1.932 | 39.3 | -25.2 | 12.9 |
| H20 | -2.383 | 3.725 | -0.178 | -0.8 | 6.8 | 0.1 |
| H21 | -3.567 | 2.793 | 0.755 | -2.3 | 0.3 | 2.4 |
| H22 | -3.591 | 2.729 | -1.009 | -4.2 | 5.4 | 0.0 |
| H23 | -0.873 | 0.480 | -1.403 | 1.0 | -1.5 | -1.5 |
| H24 | -1.921 | 1.659 | -2.175 | -0.2 | 0.8 | -0.6 |
| H25 | -0.450 | 2.203 | -1.355 | 5.7 | 2.6 | -0.2 |
| H26 | -0.281 | -1.906 | 0.833 | -2.8 | -0.4 | 4.0 |
| H27 | 0.942 | -3.876 | -1.258 | -0.2 | -0.3 | 0.4 |
| H28 | -0.675 | -3.583 | -0.598 | -1.4 | -0.9 | 1.3 |
| H29 | -0.335 | -3.297 | -2.321 | -0.6 | 0.4 | 0.3 |